# Computed effects of one substituent (gas phase, 298.15 K, ±2 kJ/mol)

## Bond dissociation enthalpy

{"substituent": "benzyl", "molecule": "N#Cc1ccc2cc(Cc3ccccc3)oc2c1", "product": "N#Cc1ccc2[c]c(Cc3ccccc3)oc2c1 + [H]", "bond_dissociation_enthalpy_kj_per_mol": 507}
{"substituent": "aminomethyl", "molecule": "N#Cc1ccc2cc(CN)oc2c1", "product": "N#Cc1ccc2[c]c(CN)oc2c1 + [H]", "bond_dissociation_enthalpy_kj_per_mol": 504}
{"substituent": "hydroxy", "molecule": "N#Cc1ccc2cc(O)oc2c1", "product": "N#Cc1ccc2[c]c(O)oc2c1 + [H]", "bond_dissociation_enthalpy_kj_per_mol": 512}
{"substituent": "cyclopropyl", "molecule": "N#Cc1ccc2cc(C3CC3)oc2c1", "product": "N#Cc1ccc2[c]c(C3CC3)oc2c1 + [H]", "bond_dissociation_enthalpy_kj_per_mol": 504}
{"substituent": "bromo", "molecule": "N#Cc1ccc2cc(Br)oc2c1", "product": "N#Cc1ccc2[c]c(Br)oc2c1 + [H]", "bond_dissociation_enthalpy_kj_per_mol": 509}
{"substituent": "ethynyl", "molecule": "C#Cc1cc2ccc(C#N)cc2o1", "product": "C#Cc1[c]c2ccc(C#N)cc2o1 + [H]", "bond_dissociation_enthalpy_kj_per_mol": 507}
{"substituent": "phenyl", "molecule": "N#Cc1ccc2cc(-c3ccccc3)oc2c1", "product": "N#Cc1ccc2[c]c(-c3ccccc3)oc2c1 + [H]", "bond_dissociation_enthalpy_kj_per_mol": 503}
{"substituent": "methoxy", "molecule": "COc1cc2ccc(C#N)cc2o1", "product": "COc1[c]c2ccc(C#N)cc2o1 + [H]", "bond_dissociation_enthalpy_kj_per_mol": 508}

## Deprotonation enthalpy

{"substituent": "methylsulfonyl", "molecule": "CN(CBr)C(=O)CS(C)(=O)=O", "product": "CN(CBr)C(=O)[CH-]S(C)(=O)=O", "deprotonation_enthalpy_kj_per_mol": 1408}
{"substituent": "methoxycarbonyl", "molecule": "COC(=O)CC(=O)N(C)CBr", "product": "COC(=O)[CH-]C(=O)N(C)CBr", "deprotonation_enthalpy_kj_per_mol": 1423}
{"substituent": "formyl", "molecule": "CN(CBr)C(=O)CC=O", "product": "CN(CBr)C(=O)[CH-]C=O", "deprotonation_enthalpy_kj_per_mol": 1399}
{"substituent": "dihydroxyboryl", "molecule": "CN(CBr)C(=O)CB(O)O", "product": "CN(CBr)C(=O)[CH-]B(O)O", "deprotonation_enthalpy_kj_per_mol": 1429}
{"substituent": "carboxymethyl", "molecule": "CN(CBr)C(=O)CCC(=O)O", "product": "CN(CBr)C(=O)[CH-]CC(=O)O", "deprotonation_enthalpy_kj_per_mol": 1425}
{"substituent": "trifluoromethyl", "molecule": "CN(CBr)C(=O)CC(F)(F)F", "product": "CN(CBr)C(=O)[CH-]C(F)(F)F", "deprotonation_enthalpy_kj_per_mol": 1437}
{"substituent": "nitro", "molecule": "CN(CBr)C(=O)C[N+](=O)[O-]", "product": "CN(CBr)C(=O)[CH-][N+](=O)[O-]", "deprotonation_enthalpy_kj_per_mol": 1381}
{"substituent": "acetyl", "molecule": "CC(=O)CC(=O)N(C)CBr", "product": "CC(=O)[CH-]C(=O)N(C)CBr", "deprotonation_enthalpy_kj_per_mol": 1411}